## Geometry (calculated, isolated molecules, Å, at the energy minimum)

### O[C@@H]1CC[C@H]1CF, C5H9FO

16
O[C@@H]1CC[C@H]1CF
O -0.5477 -0.6291 2.0391
C 0.2082 -0.4273 0.8672
C 1.1835 0.7621 0.7830
C 0.6865 0.9820 -0.6649
C -0.5852 0.1880 -0.2876
C -1.2341 -0.7203 -1.2901
F -0.2855 -1.5821 -1.8363
H -0.0308 -1.1507 2.6551
H 0.6918 -1.3513 0.5417
H 2.2418 0.5735 0.9460
H 0.8410 1.5598 1.4404
H 0.5561 2.0054 -1.0045
H 1.2878 0.4309 -1.3847
H -1.3394 0.8564 0.1330
H -2.0010 -1.3375 -0.8221
H -1.6731 -0.1597 -2.1153

Rotational constants (GHz): 3.831, 2.066, 1.619

### O=C(CC1CCC1)/N=C/[SiH3], C7H13NOSi

23
O=C(CC1CCC1)/N=C/[SiH3]
O -0.4527 -1.3742 1.3313
C -0.4620 -1.0960 0.1564
C 0.6336 -0.3450 -0.5520
C 1.6475 0.2443 0.3972
C 2.7540 1.1580 -0.1738
C 2.6311 2.0174 1.1040
C 1.2243 1.4148 1.3112
N -1.5066 -1.5245 -0.7112
C -2.7026 -1.2640 -0.3373
Si -4.1589 -1.8385 -1.3780
H 0.1693 0.4324 -1.1663
H 1.0955 -1.0418 -1.2568
H 2.0893 -0.5452 1.0055
H 2.3912 1.7034 -1.0463
H 3.7179 0.7113 -0.4087
H 2.7163 3.0965 1.0033
H 3.3204 1.6754 1.8741
H 0.8993 1.1773 2.3205
H 0.4635 2.0265 0.8221
H -2.8624 -0.7099 0.5966
H -5.1184 -2.5305 -0.4972
H -3.6689 -2.7328 -2.4361
H -4.8210 -0.6547 -1.9586

Rotational constants (GHz): 3.512, 0.394, 0.387

### C=C/C=C\CC(F)(F)F, C6H7F3

16
C=C/C=C\CC(F)(F)F
C 0.9057 1.3026 -2.6457
C 0.3927 0.9098 -1.4735
C 1.1687 0.1808 -0.4836
C 0.7486 -0.2331 0.7206
C -0.6137 -0.0113 1.3000
C -1.3312 -1.3064 1.5821
F -2.5137 -1.0827 2.1699
F -1.5694 -2.0020 0.4663
F -0.6272 -2.0985 2.4014
H 1.9342 1.0894 -2.9048
H 0.3104 1.8413 -3.3672
H -0.6420 1.1386 -1.2546
H 2.1925 -0.0411 -0.7622
H 1.4439 -0.7716 1.3511
H -0.5424 0.5128 2.2539
H -1.2571 0.5713 0.6463

Rotational constants (GHz): 3.684, 0.756, 0.716

### CC(C)O[C@@H]1CCC[C@@H](C(=O)CN)[C@@H]1Oc1cnsn1, C13H21N3O3S

41
CC(C)O[C@@H]1CCC[C@@H](C(=O)CN)[C@@H]1Oc1cnsn1
C -2.5197 -2.2893 1.7565
C -1.1102 -1.7475 1.6003
C -0.0622 -2.7420 2.0457
O -0.8369 -1.4609 0.2289
C -1.3792 -0.2386 -0.2428
C -2.0310 -0.4729 -1.5990
C -1.0058 -0.9395 -2.6266
C 0.1352 0.0639 -2.7472
C 0.7905 0.3182 -1.3860
C 1.8667 1.3800 -1.5005
O 1.6115 2.4953 -1.9004
C 3.2639 0.9775 -1.1038
N 4.1673 2.1072 -1.0857
C -0.2601 0.7860 -0.3944
O 0.4398 0.9869 0.8503
C -0.1424 1.7907 1.7448
C 0.5099 2.1189 2.9729
N -0.1995 2.9195 3.7353
S -1.5945 3.2309 2.9455
N -1.3265 2.3383 1.5981
H -3.2596 -1.5751 1.3958
H -2.7365 -2.4984 2.8038
H -2.6239 -3.2119 1.1856
H -1.0055 -0.8262 2.1834
H -0.2223 -3.0258 3.0850
H -0.1185 -3.6384 1.4286
H 0.9333 -2.3134 1.9462
H -2.1162 0.1474 0.4641
H -2.4945 0.4597 -1.9323
H -2.8238 -1.2112 -1.4780
H -0.6118 -1.9097 -2.3195
H -1.4844 -1.0750 -3.5967
H 0.8881 -0.2933 -3.4518
H -0.2369 1.0167 -3.1314
H 1.2243 -0.6083 -1.0031
H 3.1848 0.5088 -0.1178
H 3.5557 0.1768 -1.7963
H 5.0613 1.8774 -1.4899
H 3.7566 2.8603 -1.6242
H -0.6734 1.7439 -0.7172
H 1.4862 1.7731 3.2739

Rotational constants (GHz): 0.316, 0.272, 0.190

### CC(C)O[C@@H]1CCC[C@H](C(=O)CN)[C@@H]1Oc1cnsn1, C13H21N3O3S

41
CC(C)O[C@@H]1CCC[C@H](C(=O)CN)[C@@H]1Oc1cnsn1
C -2.5442 -1.2122 2.5356
C -2.1391 -1.2572 1.0722
C -3.2230 -1.8741 0.2161
O -1.9339 0.0598 0.5562
C -0.7333 0.6924 0.9435
C -0.9415 2.1900 0.8234
C 0.3343 2.9513 1.1643
C 1.4921 2.5072 0.2791
C 1.7118 1.0042 0.3938
C 2.8755 0.5274 -0.4619
O 3.5897 1.3065 -1.0513
C 3.1208 -0.9654 -0.5398
N 4.4555 -1.2410 -1.0325
C 0.4399 0.2190 0.0833
O 0.1208 0.4574 -1.3018
C -0.3498 -0.5730 -2.0107
C -0.9933 -0.3633 -3.2693
N -1.3532 -1.4800 -3.8589
S -0.9081 -2.7101 -2.8801
N -0.2323 -1.8356 -1.6709
H -1.7823 -0.7465 3.1592
H -2.7066 -2.2227 2.9099
H -3.4702 -0.6481 2.6428
H -1.2168 -1.8372 0.9573
H -4.1349 -1.2832 0.2970
H -3.4359 -2.8906 0.5446
H -2.9189 -1.9011 -0.8281
H -0.4812 0.4476 1.9838
H -1.7629 2.4768 1.4793
H -1.2490 2.4082 -0.2010
H 0.5915 2.7810 2.2145
H 0.1685 4.0226 1.0525
H 2.4121 3.0249 0.5441
H 1.2835 2.7531 -0.7630
H 1.9776 0.7563 1.4298
H 2.3198 -1.3797 -1.1646
H 2.9774 -1.3901 0.4586
H 4.7588 -0.4565 -1.5966
H 4.4656 -2.0669 -1.6112
H 0.5984 -0.8491 0.2210
H -1.1829 0.5978 -3.7201

Rotational constants (GHz): 0.345, 0.281, 0.195

### CC(C)O[C@@H]1CCC[C@H](C(=O)CN)[C@H]1Oc1cnsn1, C13H21N3O3S

41
CC(C)O[C@@H]1CCC[C@H](C(=O)CN)[C@H]1Oc1cnsn1
C -2.5795 1.1827 2.7093
C -2.1618 -0.0134 1.8832
C -2.7690 -1.3043 2.4038
O -0.7364 -0.0668 1.9444
C -0.1166 -0.8346 0.9327
C 0.9111 -1.7653 1.5554
C 1.6535 -2.5633 0.4894
C 2.3014 -1.6382 -0.5338
C 1.2601 -0.7028 -1.1598
C 1.9417 0.2363 -2.1355
O 2.6349 1.1521 -1.7525
C 1.7199 -0.0366 -3.6012
N 2.6421 0.7114 -4.4255
C 0.5544 0.0865 -0.0731
O -0.4553 0.8829 -0.7252
C -0.6620 2.1240 -0.2624
C -1.8050 2.8718 -0.6803
N -1.8595 4.0740 -0.1505
S -0.5475 4.2304 0.8101
N 0.1253 2.7627 0.5680
H -2.1338 2.0959 2.3186
H -2.2481 1.0522 3.7391
H -3.6636 1.2894 2.7028
H -2.4640 0.1391 0.8408
H -2.4835 -1.4505 3.4453
H -3.8565 -1.2667 2.3406
H -2.4286 -2.1657 1.8292
H -0.8683 -1.4269 0.3956
H 1.6134 -1.1584 2.1321
H 0.4024 -2.4242 2.2594
H 0.9534 -3.2318 -0.0199
H 2.4117 -3.1944 0.9534
H 3.0664 -1.0238 -0.0536
H 2.7960 -2.2149 -1.3172
H 0.5163 -1.2989 -1.6987
H 1.8293 -1.1145 -3.7595
H 0.6587 0.1901 -3.7751
H 2.9445 1.5320 -3.9149
H 2.2121 1.0111 -5.2865
H 1.2577 0.7481 0.4315
H -2.5679 2.5233 -1.3590

Rotational constants (GHz): 0.363, 0.265, 0.175